# Reaction energies, computed (isolated molecules, 298.15 K, ±2 kJ/mol)

reaction,type,reaction enthalpy (kJ/mol),Gibbs energy of reaction (kJ/mol)
CC(=O)Cc1cnco1 + O[N+](=O)[O-] → CC(=O)Cc1ocnc1[N+](=O)[O-] + O,nitration of the aromatic ring with nitric acid,-111,-103
C#CC=CC1CC1C#C + O → C#CCC(O)C1CC1C#C,addition of water to the C=C bond,-36,11
CC(N)CC(C)(C)C + C → CC + CC(C)(C)CCN,exchange of groups with methane,19,13
CSC(C)(C)CC=O + C → CC=O + CSC(C)(C)C,exchange of groups with methane,7,-4
O=C(O)CC(=O)OBr → CC(=O)OBr + O=C=O,loss of carbon dioxide,-48,-94
CC(CBr)C1CC1 + Cl → CC(CCl)C1CC1 + Br,exchange of bromine for chlorine,9,9
C#CC1CCC(O)CC1 → C#CC1CCC(=O)CC1 + [H][H],loss of hydrogen from the alcohol,63,26
CCOc1nnnn1C + ClCl → Cn1nnnc1OCCCl + Cl,chlorination of a saturated carbon,-112,-107
C=CC(=O)OCC(C)C + C → C=CC(=O)OC + CC(C)C,exchange of groups with methane,23,17
NCCC=S + ClCl → NCC(Cl)C=S + Cl,chlorination of a saturated carbon,-123,-120
O=CC1COCO1 + C → C=O + CC1COCO1,exchange of groups with methane,31,26
CC(CC=O)P(C)C + C#N → CC(CC(O)C#N)P(C)C,addition of hydrogen cyanide to the carbonyl group,-60,-10